Isomers of C17H24N4O2S, calculated (isolated molecules, 298.15 K, machine-learned potential, ±0.3 kcal/mol)

isomer: relative enthalpy (kcal/mol)
O=S(=O)(Nc1ccnc2cc[nH]c12)[C@H]1CC[C@H]2CCNC[C@H]2CC1: 4.0
O=S(=O)(Nc1ccnc2cc[nH]c12)[C@H]1CC[C@@H]2CCNC[C@@H]2CC1: 1.4
O=S(=O)(Nc1ccnc2cc[nH]c12)[C@H]1CC[C@H]2CCNC[C@@H]2CC1: 0.6
O=S(=O)(Nc1ccnc2cc[nH]c12)[C@H]1CC[C@@H]2CCNC[C@H]2CC1: 0.0